**Computed proton affinities of COP(=O)(O)OCC=O (gas phase, 298.15 K, machine-learned potential, ±0.5 kcal/mol)**

ion formed	atom	proton affinity (kcal/mol)
COP(O)(=[OH+])OCC=O	O	210.4
C[OH+]P(=O)(O)OCC=O	O	191.0
COP(=O)(O)[OH+]CC=O	O	180.5